Calculated proton affinities (gas phase, 298.15 K, ±2 kJ/mol)

C=CC(OC=CS)c1ccccc1

{"ion_formed": "C=CC(OC=C[SH2+])c1ccccc1", "atom": "S", "proton_affinity_kj_per_mol": 827.8}

Cc1ccc(C(=C=O)CCF)cc1

{"ion_formed": "Cc1ccc(C(=C=[OH+])CCF)cc1", "atom": "O", "proton_affinity_kj_per_mol": 735.4}

CC#CCCCOc1ccccc1

{"ion_formed": "CC#CCCC[OH+]c1ccccc1", "atom": "O", "proton_affinity_kj_per_mol": 858.6}